# Vibrations (computed, gas phase, harmonic)

## COc1cccc(/C=C/CCl)c1, C10H11ClO

Vibrational wavenumbers, cm⁻¹: 19, 59, 92, 101, 119, 212, 235, 274, 287, 305, 353, 444, 462, 472, 563, 602, 614, 694, 719, 759, 796, 844, 866, 904, 920, 984, 988, 993, 1012, 1084, 1095, 1112, 1178, 1183, 1184, 1199, 1226, 1279, 1295, 1308, 1329, 1355, 1375, 1468, 1491, 1494, 1507, 1517, 1530, 1636, 1650, 1705, 3021, 3089, 3090, 3141, 3152, 3161, 3174, 3182, 3198, 3213, 3222
Zero-point energy: 487.7 kJ/mol
Entropy at 298.15 K (vibrations below 60 cm^-1 counted as 60): 454.3 J/(mol K)
Rotational constants (GHz): 1.401, 0.345, 0.285

## CC(=O)CC[P@H]c1ccc(C)cc1, C11H15OP

Vibrational wavenumbers, cm⁻¹: 8, 31, 41, 52, 70, 113, 134, 161, 224, 246, 289, 332, 358, 369, 407, 429, 466, 507, 594, 625, 644, 648, 684, 726, 792, 811, 823, 858, 863, 883, 948, 966, 986, 988, 1009, 1032, 1039, 1064, 1066, 1126, 1132, 1178, 1202, 1207, 1243, 1244, 1300, 1310, 1339, 1383, 1407, 1418, 1426, 1447, 1458, 1475, 1485, 1496, 1499, 1536, 1605, 1650, 1774, 2436, 3013, 3039, 3039, 3050, 3069, 3102, 3106, 3109, 3128, 3160, 3162, 3162, 3177, 3180
Zero-point energy: 607.4 kJ/mol
Entropy at 298.15 K (vibrations below 60 cm^-1 counted as 60): 505.1 J/(mol K)
Rotational constants (GHz): 1.103, 0.440, 0.362

## O=C(OCNO)c1cccc(Oc2cnc3c(c2)CCOCC3)c1, C17H18N2O5

Vibrational wavenumbers, cm⁻¹: 1, 17, 23, 39, 59, 60, 75, 106, 119, 153, 185, 193, 219, 230, 240, 257, 299, 305, 317, 352, 385, 392, 393, 414, 439, 454, 464, 487, 518, 541, 559, 566, 579, 594, 663, 679, 698, 721, 742, 771, 788, 823, 827, 837, 860, 895, 917, 920, 928, 931, 934, 945, 973, 978, 998, 1007, 1015, 1018, 1043, 1071, 1095, 1102, 1120, 1126, 1141, 1170, 1178, 1198, 1202, 1214, 1240, 1250, 1262, 1279, 1297, 1300, 1307, 1316, 1320, 1341, 1348, 1366, 1380, 1380, 1397, 1423, 1426, 1450, 1465, 1477, 1479, 1487, 1496, 1500, 1508, 1511, 1522, 1615, 1635, 1648, 1653, 1770, 2992, 2997, 3033, 3036, 3084, 3088, 3099, 3104, 3111, 3160, 3176, 3188, 3194, 3211, 3212, 3227, 3498, 3832
Zero-point energy: 883.1 kJ/mol
Entropy at 298.15 K (vibrations below 60 cm^-1 counted as 60): 634.1 J/(mol K)
Rotational constants (GHz): 0.392, 0.102, 0.088